**Isomers, calculated (isolated molecules, 298.15 K, machine-learned potential, ±0.8 kJ/mol)**

C11H15NO2

isomer: enthalpy above the lowest of these (kJ/mol)
- Cc1ccc(C/C(CCO)=N\O)cc1: 0
- Cc1ccc(C/C(CCO)=N/O)cc1: 4

C8H12O2

- C=C/C=C/[C@H](C=O)CCO: 0
- C=C/C=C\[C@H](C=O)CCO: 6

C7H10O

- C=C/C=C/OCC=C: 0
- C=C/C=C\OCC=C: 3